**Reaction thermochemistry, calculated (isolated molecules, 298.15 K, from a machine-learned potential, ±3 kJ/mol)**

reaction                                                                              type                                             heat of reaction (kJ/mol)  ΔG (kJ/mol)
CC(=O)Nc1ccns1 + chlorine, ClCl -> CC(=O)Nc1sncc1Cl + hydrogen chloride, Cl           chlorination of the aromatic ring                -119                       -117
CC(=O)Nc1ccsn1 + chlorine, ClCl -> CC(=O)Nc1cc(Cl)sn1 + hydrogen chloride, Cl         chlorination of the aromatic ring                -105                       -103
CC(=O)Nc1cnon1 + nitric acid, O[N+](=O)[O-] -> CC(=O)Nc1nonc1[N+](=O)[O-] + water, O  nitration of the aromatic ring with nitric acid  -68                        -59
CC(=O)Nc1conn1 + chlorine, ClCl -> O=C(CCl)Nc1conn1 + hydrogen chloride, Cl           chlorination of a saturated carbon               -108                       -104
CC(=O)Nc1ncon1 + chlorine, ClCl -> O=C(CCl)Nc1ncon1 + hydrogen chloride, Cl           chlorination of a saturated carbon               -98                        -97
CC(=O)Nc1ncsn1 + chlorine, ClCl -> CC(=O)Nc1nsc(Cl)n1 + hydrogen chloride, Cl         chlorination of the aromatic ring                -110                       -107
CC(=O)Nc1nnco1 + methane, C -> ethane, CC + O=CNc1nnco1                               exchange of groups with methane                  39                         35
CC(=O)Nc1nnno1 + water, O -> acetic acid, CC(=O)O + Nc1nnno1                          hydrolysis of the C(=O)-N bond                   -15                        -22